Bond strengths (computed, isolated molecules, 298.15 K, ±2 kJ/mol)

COCOCc1ccc(OC)cc1

bond	radicals formed	bond dissociation enthalpy (kJ/mol)
C-H	COCOCc1[c]cc(OC)cc1 + [H]	471
C-H	COCOCc1c[c]c(OC)cc1 + [H]	470
C-O	COCOCc1cc[c]cc1 + C[O]	426
C-C	[CH2]OCOC + COc1cc[c]cc1	422
C-H	CO[CH]OCc1ccc(OC)cc1 + [H]	409
C-H	[CH2]Oc1ccc(COCOC)cc1 + [H]	408
C-H	[CH2]OCOCc1ccc(OC)cc1 + [H]	404
C-O	C[O] + [CH2]OCc1ccc(OC)cc1	372
C-O	[CH2]OC + COc1ccc(C[O])cc1	372
C-H	COCO[CH]c1ccc(OC)cc1 + [H]	363
C-O	[CH3] + COc1ccc(COC[O])cc1	346
C-O	COC[O] + [CH2]c1ccc(OC)cc1	302
C-O	COCOCc1ccc([O])cc1 + [CH3]	269

O=C(CBr)C[N+](=O)[O-]

bond	radicals formed	bond dissociation enthalpy (kJ/mol)
C-H	O=C([CH][N+](=O)[O-])CBr + [H]	400
C-H	O=C([CH]Br)C[N+](=O)[O-] + [H]	382
C-C	O=[C]C[N+](=O)[O-] + [CH2]Br	344
C-C	O=[C]CBr + [CH2][N+](=O)[O-]	329
C-Br	[CH2]C(=O)C[N+](=O)[O-] + [Br]	255
C-N	[CH2]C(=O)CBr + O=[N+][O-]	210

N#CC1CCN(CO)C1

bond	radicals formed	bond dissociation enthalpy (kJ/mol)
C-C	[C]#N + OCN1C[CH]CC1	493
O-H	N#CC1CCN(C[O])C1 + [H]	440
C-H	N#CC1[CH]CN(CO)C1 + [H]	414
C-H	N#CC1CCN([CH]O)C1 + [H]	393
C-O	[CH2]N1CCC(C#N)C1 + [OH]	378
C-H	N#CC1[CH]N(CO)CC1 + [H]	378
C-H	N#CC1C[CH]N(CO)C1 + [H]	378
C-H	N#C[C]1CCN(CO)C1 + [H]	373
C-N	N#CC1CC[N]C1 + [CH2]O	331

NCc1cc(C=O)cc(-c2ccccc2)c1

bond	radicals formed	bond dissociation enthalpy (kJ/mol)
C-C	NCc1c[c]cc(C=O)c1 + [c]1ccccc1	495
C-H	NCc1[c]c(C=O)cc(-c2ccccc2)c1 + [H]	476
C-H	NCc1cc(C=O)[c]c(-c2ccccc2)c1 + [H]	474
C-H	NCc1cc(C=O)cc(-c2cc[c]cc2)c1 + [H]	473
C-H	NCc1cc(C=O)cc(-c2c[c]ccc2)c1 + [H]	471
C-H	NCc1[c]c(-c2ccccc2)cc(C=O)c1 + [H]	471
C-H	NCc1cc(C=O)cc(-c2[c]cccc2)c1 + [H]	470
N-H	[NH]Cc1cc(C=O)cc(-c2ccccc2)c1 + [H]	419
C-C	NCc1c[c]cc(-c2ccccc2)c1 + [CH]=O	416
C-C	[CH2]N + O=Cc1c[c]cc(-c2ccccc2)c1	401
C-H	NCc1cc([C]=O)cc(-c2ccccc2)c1 + [H]	380
C-H	N[CH]c1cc(C=O)cc(-c2ccccc2)c1 + [H]	336
C-N	[NH2] + [CH2]c1cc(C=O)cc(-c2ccccc2)c1	310

CC(=O)COS(C)(=O)=O

bond	radicals formed	bond dissociation enthalpy (kJ/mol)
C-H	[CH2]S(=O)(=O)OCC(C)=O + [H]	438
C-H	[CH2]C(=O)COS(C)(=O)=O + [H]	405
C-H	CC(=O)[CH]OS(C)(=O)=O + [H]	388
C-C	[CH3] + CS(=O)(=O)OC[C]=O	362
C-C	C[C]=O + [CH2]OS(C)(=O)=O	347
C-O	[CH2]C(C)=O + CS([O])(=O)=O	339
O-S	CC(=O)C[O] + C[S](=O)=O	338
C-S	CC(=O)CO[S](=O)=O + [CH3]	328

C=Cc1c[nH]c(=O)nc1N

bond	radicals formed	bond dissociation enthalpy (kJ/mol)
C-C	[CH]=C + Nc1[c]c[nH]c(=O)n1	497
C-H	C=Cc1[c][nH]c(=O)nc1N + [H]	471
C-H	[CH]=Cc1c[nH]c(=O)nc1N + [H]	455
N-H	C=Cc1c[nH]c(=O)nc1[NH] + [H]	442
C-N	C=Cc1[c]nc(=O)[nH]c1 + [NH2]	440
C-H	C=[C]c1c[nH]c(=O)nc1N + [H]	425
N-H	C=CC1=C[N]C(=O)N=C1N + [H]	408

C#CCNS(=O)(=O)CN

bond	radicals formed	bond dissociation enthalpy (kJ/mol)
C-H	[C]#CCNS(=O)(=O)CN + [H]	559
C-C	[C]#C + [CH2]NS(=O)(=O)CN	493
N-H	C#CCNS(=O)(=O)C[NH] + [H]	433
N-H	C#CC[N]S(=O)(=O)CN + [H]	422
C-H	C#CCNS(=O)(=O)[CH]N + [H]	385
C-N	C#CCNS([CH2])(=O)=O + [NH2]	373
C-H	C#C[CH]NS(=O)(=O)CN + [H]	351
C-N	C#C[CH2] + [NH]S(=O)(=O)CN	312
N-S	C#CC[NH] + NC[S](=O)=O	301
C-S	C#CCN[S](=O)=O + [CH2]N	287